# Reaction enthalpies from bond strengths, computed (gas phase, 298.15 K, bond dissociation enthalpies in kcal/mol, ±0.6 kcal/mol)

FC(F)(F)c1cccc(Cc2ccccc2)n1 + hydrogen ([H][H]) → fluoroform (FC(F)F) + 2-benzylpyridine (c1ccc(Cc2ccccn2)cc1); broken C-C in FC(F)(F)c1cccc(Cc2ccccc2)n1 104.7, H-H in hydrogen ([H][H]) 104.1; formed C-H in fluoroform (FC(F)F) 106.6, C-H in 2-benzylpyridine (c1ccc(Cc2ccccn2)cc1) 107.1; ΔH 208.8 - 213.7 = -4.9 kcal/mol

C=C(C)COC(C)=N + methane (C) → COC(C)=N + isobutene (C=C(C)C); broken O-C in C=C(C)COC(C)=N 66.4, C-H in methane (C) 104.7; formed O-C in COC(C)=N 78.3, C-H in isobutene (C=C(C)C) 89.0; ΔH 171.1 - 167.3 = 3.8 kcal/mol

C#Cc1c[nH]c2cc(C#N)ccc12 + chlorine (ClCl) → hydrogen chloride (Cl) + C#Cc1c(Cl)[nH]c2cc(C#N)ccc12; broken H-C in C#Cc1c[nH]c2cc(C#N)ccc12 120.5, Cl-Cl in chlorine (ClCl) 57.8; formed H-Cl in hydrogen chloride (Cl) 103.0, C-Cl in C#Cc1c(Cl)[nH]c2cc(C#N)ccc12 102.2; ΔH 178.3 - 205.2 = -26.9 kcal/mol